Computed positions (bohr), displacements from the relaxed shape (bohr), forces (hartree/bohr, ±0.00018) and work on the way back, half of force times distance (hartree), distorted molecules. Atoms in the order of the SMILES, hydrogens last

## C=Cc1cccc(F)c1

atom x y z dx dy dz Fx Fy Fz work
C1 1.871 -3.396 -3.916 0.009 -0.115 -0.015 -0.0190 0.0943 0.0593 0.0060
C2 0.228 -2.984 -1.920 -0.071 0.087 0.010 0.0220 -0.0938 -0.0549 0.0051
C3 -0.017 -0.862 -0.361 0.053 -0.044 -0.012 -0.0165 0.0315 0.0183 0.0012
C4 1.172 1.373 -0.727 -0.062 -0.076 0.016 0.0493 0.0764 -0.0016 0.0044
C5 0.837 3.597 0.850 0.015 0.083 0.035 -0.0283 -0.0868 -0.0294 0.0043
C6 -0.982 3.327 2.700 -0.087 -0.055 -0.106 -0.0179 0.0585 0.0786 0.0050
C7 -2.348 1.140 3.342 -0.181 0.007 0.173 0.0937 -0.0117 -0.1228 0.0191
F8 -3.838 0.888 5.193 -0.007 -0.071 0.115 -0.0339 -0.0026 0.0385 -0.0024
C9 -1.738 -0.857 1.573 0.055 0.099 -0.072 -0.0648 -0.0230 0.0686 0.0054
H10 2.987 -1.698 -4.433 -0.054 0.039 0.099 -0.0020 -0.0185 -0.0029 0.0005
H11 2.002 -4.972 -4.997 0.006 0.062 -0.065 0.0000 -0.0462 -0.0250 0.0006
H12 -0.870 -4.754 -1.457 -0.042 -0.059 -0.060 0.0059 0.0263 0.0018 0.0010
H13 2.644 1.618 -2.163 0.069 0.013 0.111 -0.0083 -0.0060 0.0012 0.0003
H14 1.771 5.273 0.365 -0.069 0.020 -0.121 0.0105 0.0205 0.0018 0.0003
H15 -1.225 4.982 4.116 0.018 0.017 0.070 0.0013 -0.0248 -0.0272 0.0012
H16 -2.833 -2.600 1.929 0.008 0.070 -0.085 0.0079 0.0058 -0.0044 -0.0004

Sum of the work: 0.0515 hartree. Energy above the relaxed shape: 0.0513 hartree

## O=C(O)OC[SiH3]

atom x y z dx dy dz Fx Fy Fz work
O1 -3.874 2.226 -0.855 0.056 -0.051 -0.040 -0.0368 0.0174 -0.0240 0.0010
C2 -2.239 2.680 0.576 -0.030 0.104 -0.056 0.0668 -0.0920 0.0042 0.0059
O3 -1.839 4.357 2.264 0.189 -0.094 -0.055 -0.0768 0.0926 0.0190 0.0121
O4 -0.219 0.981 0.917 -0.052 -0.148 0.073 -0.0029 0.0242 -0.0196 0.0024
C5 -0.053 -1.026 -1.010 0.062 -0.038 -0.134 -0.0194 0.0211 0.0286 0.0029
Si6 2.908 -2.719 -0.227 -0.014 0.033 0.080 -0.0106 -0.0216 -0.0240 0.0012
H7 -3.502 5.529 2.144 0.025 0.071 0.040 0.0618 -0.0374 0.0087 0.0004
H8 -0.213 -0.250 -2.929 0.036 0.047 -0.117 0.0010 -0.0039 0.0069 0.0005
H9 -1.716 -2.092 -0.486 0.047 0.087 0.056 -0.0036 -0.0147 -0.0159 0.0012
H10 2.987 -3.728 2.302 -0.019 -0.058 -0.017 -0.0004 0.0001 0.0122 0.0001
H11 4.993 -1.164 -0.887 -0.101 -0.078 -0.084 0.0182 0.0127 -0.0001 0.0014
H12 2.881 -4.894 -2.026 -0.083 0.021 0.040 0.0027 0.0016 0.0041 0.0000

Sum of the work: 0.0292 hartree. Energy above the relaxed shape: 0.0309 hartree

## ClC[C@@H]1C=CCC[C@H]1C1CC1

atom x y z dx dy dz Fx Fy Fz work
Cl1 -5.705 -0.062 -0.974 -0.047 0.032 0.008 0.0009 0.0015 -0.0019 0.0000
C2 -3.837 1.756 1.170 -0.030 0.063 -0.049 0.0135 -0.0435 0.0334 0.0024
C3 -1.064 2.029 0.373 0.041 -0.057 0.052 -0.0419 0.0347 -0.0356 0.0028
C4 -1.082 3.641 -2.046 -0.040 -0.009 0.008 0.0363 -0.0119 -0.0150 0.0007
C5 0.603 3.301 -3.949 0.025 0.038 -0.005 -0.0132 -0.0044 0.0113 0.0003
C6 2.554 1.235 -3.889 -0.011 -0.008 -0.001 0.0085 0.0032 -0.0072 0.0001
C7 2.891 0.192 -1.238 -0.030 -0.003 -0.006 0.0090 -0.0060 0.0006 0.0001
C8 0.343 -0.354 -0.008 -0.043 0.023 -0.030 0.0187 -0.0333 0.0231 0.0011
C9 0.712 -1.775 2.541 -0.029 -0.047 0.038 0.0315 0.0445 -0.0252 0.0020
C10 -1.135 -3.560 3.426 0.054 0.047 0.016 -0.0373 -0.0282 -0.0215 0.0018
C11 1.345 -4.531 2.415 0.002 -0.031 -0.063 0.0130 0.0119 0.0522 0.0018
H12 -3.869 0.666 3.011 -0.004 -0.002 0.017 -0.0031 0.0125 -0.0205 0.0002
H13 -4.808 3.485 1.474 -0.038 -0.010 0.042 -0.0038 0.0176 -0.0020 0.0001
H14 -0.263 3.180 1.835 -0.050 0.002 -0.012 0.0106 0.0047 0.0129 0.0003
H15 -2.370 5.171 -2.293 0.053 0.015 -0.087 -0.0122 0.0066 0.0064 0.0006
H16 0.493 4.466 -5.647 0.027 0.022 -0.034 -0.0005 -0.0018 0.0055 0.0001
H17 2.011 -0.298 -5.216 -0.014 -0.020 -0.035 0.0036 0.0083 0.0054 0.0002
H18 4.408 1.994 -4.506 0.064 -0.004 0.104 -0.0104 -0.0045 -0.0023 0.0004
H19 4.077 -1.537 -1.321 0.009 -0.020 -0.042 -0.0084 0.0085 0.0029 0.0002
H20 3.949 1.590 -0.111 0.009 0.016 -0.036 -0.0039 -0.0039 -0.0006 0.0000
H21 -0.683 -1.650 -1.259 0.007 -0.033 -0.018 -0.0028 0.0042 0.0003 0.0001
H22 1.743 -0.601 3.953 0.065 0.023 -0.001 -0.0091 -0.0123 -0.0102 0.0004
H23 -2.794 -3.975 2.198 0.012 -0.036 -0.010 0.0134 0.0074 0.0122 0.0001
H24 -1.518 -3.659 5.378 0.044 0.067 -0.035 -0.0024 -0.0044 0.0184 0.0005
H25 2.705 -5.259 3.805 0.035 -0.038 -0.042 -0.0076 0.0041 -0.0087 0.0000
H26 1.406 -5.406 0.673 0.004 0.012 0.018 -0.0022 -0.0154 -0.0337 0.0004

Sum of the work: 0.0168 hartree. Energy above the relaxed shape: 0.0167 hartree

## C#CC[C@@H](Cl)Cc1ccc(N)cc1

atom x y z dx dy dz Fx Fy Fz work
C1 -2.173 -5.990 -4.014 0.000 0.000 0.000 0.0000 0.0001 0.0000 0.0000
C2 -1.306 -3.901 -4.288 0.000 0.000 0.000 -0.0003 -0.0006 0.0002 0.0000
C3 -0.194 -1.393 -4.593 0.000 0.000 0.000 -0.0001 0.0005 0.0001 0.0000
C4 2.530 -1.331 -3.644 0.000 0.000 0.000 0.0001 0.0001 -0.0003 0.0000
Cl5 3.826 1.711 -4.417 0.000 0.000 0.000 -0.0001 -0.0001 0.0000 0.0000
C6 2.818 -1.866 -0.822 0.000 0.000 0.000 -0.0002 -0.0002 0.0003 0.0000
C7 1.303 -0.171 0.880 0.000 0.000 0.000 -0.0024 -0.0028 -0.0001 0.0000
C8 -1.157 -0.807 1.583 0.000 0.000 0.000 0.0041 0.0010 -0.0019 0.0000
C9 -2.590 0.767 3.117 0.000 0.000 0.000 -0.0087 0.0073 0.0072 0.0000
C10 -1.590 3.040 4.002 0.000 0.000 0.000 0.0722 -0.0256 -0.0537 0.0000
N11 -2.415 4.630 5.693 0.565 0.054 0.053 -0.1947 -0.0463 0.0670 0.0545
C12 0.877 3.682 3.327 0.000 0.000 0.000 0.0199 -0.0183 -0.0246 0.0000
C13 2.293 2.096 1.789 0.000 0.000 0.000 0.0007 0.0059 0.0013 0.0000
H14 -2.960 -7.823 -3.791 0.000 0.000 0.000 0.0001 0.0002 0.0000 0.0000
H15 -1.301 0.000 -3.550 0.000 0.000 0.000 0.0000 -0.0001 -0.0003 0.0000
H16 -0.227 -0.858 -6.580 0.000 0.000 0.000 0.0001 0.0000 0.0002 0.0000
H17 3.659 -2.680 -4.707 0.000 0.000 0.000 0.0002 -0.0001 0.0000 0.0000
H18 2.242 -3.827 -0.538 0.000 0.000 0.000 0.0000 -0.0002 -0.0001 0.0000
H19 4.820 -1.741 -0.356 0.000 0.000 0.000 0.0002 0.0000 0.0000 0.0000
H20 -1.968 -2.566 0.922 0.000 0.000 0.000 -0.0003 0.0005 0.0002 0.0000
H21 -4.489 0.222 3.649 0.000 0.000 0.000 -0.0007 0.0003 0.0007 0.0000
H22 -4.864 4.395 5.464 0.000 0.000 0.000 0.0867 0.0066 0.0219 0.0000
H23 -2.462 6.406 5.615 0.000 0.000 0.000 0.0225 0.0728 -0.0183 0.0000
H24 1.693 5.423 4.020 0.000 0.000 0.000 -0.0003 -0.0007 0.0009 0.0000
H25 4.198 2.633 1.285 0.000 0.000 0.000 0.0010 -0.0003 -0.0006 0.0000

Sum of the work: 0.0545 hartree. Energy above the relaxed shape: 0.0717 hartree

## C[S@@](=O)[C@@H](NC=O)C(=O)O

atom x y z dx dy dz Fx Fy Fz work
C1 -2.990 2.927 -1.285 -0.079 0.051 0.059 -0.0129 -0.0354 0.0107 0.0001
S2 -1.880 2.455 1.847 -0.057 -0.010 0.002 0.0976 0.0870 -0.0606 0.0033
O3 -3.679 0.930 2.930 0.026 0.202 -0.097 -0.1116 -0.0976 0.0736 0.0149
C4 0.710 0.293 1.216 -0.152 -0.014 -0.004 0.0719 0.0067 -0.0064 0.0055
N5 -0.090 -2.204 0.669 0.213 -0.103 0.002 -0.1414 0.0458 0.0258 0.0174
C6 1.040 -4.331 0.274 0.079 -0.049 -0.094 0.0203 -0.0401 0.0177 -0.0010
O7 3.350 -4.441 0.018 0.110 0.010 0.024 0.0008 -0.0146 -0.0097 0.0001
C8 2.640 1.554 -0.785 -0.017 0.058 -0.077 -0.0200 -0.0533 0.0450 0.0031
O9 2.672 3.771 -0.935 0.048 0.019 0.075 0.0026 0.0403 -0.0135 0.0001
O10 4.178 -0.023 -1.910 -0.075 -0.016 -0.025 0.0108 0.0280 -0.0221 0.0004
H11 -3.149 1.077 -2.184 -0.054 0.042 0.058 0.0018 0.0007 -0.0014 0.0001
H12 -4.867 3.655 -1.098 -0.103 -0.084 0.043 -0.0088 0.0094 0.0024 -0.0001
H13 -1.760 4.098 -2.228 -0.128 -0.011 0.139 0.0240 0.0284 -0.0250 0.0034
H14 1.747 0.168 3.077 -0.132 -0.056 0.055 -0.0055 0.0096 -0.0159 0.0003
H15 -2.159 -2.179 1.343 -0.049 0.003 0.005 0.0595 -0.0136 -0.0236 0.0015
H16 -0.262 -6.037 0.482 -0.006 -0.085 0.042 0.0185 0.0181 -0.0097 0.0010
H17 4.160 -1.733 -1.283 0.041 0.023 -0.056 -0.0078 -0.0195 0.0125 0.0007

Sum of the work: 0.0509 hartree. Energy above the relaxed shape: 0.0505 hartree

## CC#CCSSCCCl

atom x y z dx dy dz Fx Fy Fz work
C1 2.398 2.469 3.439 -0.240 -0.157 -0.294 -0.0466 0.1791 0.0498 0.0158
C2 3.037 1.163 1.450 0.008 -0.011 0.028 -0.0232 0.0038 -0.0292 0.0005
C3 3.016 -0.133 -0.302 -0.263 -0.100 0.194 0.0339 -0.1284 -0.1667 0.0142
C4 3.397 -1.859 -2.871 -0.040 -0.401 -0.028 -0.0315 0.2407 0.0156 0.0478
S5 0.767 -1.474 -4.807 0.284 -0.071 -0.178 -0.0409 -0.0173 0.0155 0.0066
S6 -1.648 -3.607 -2.398 0.136 0.166 0.240 0.0079 -0.0289 -0.0530 0.0082
C7 -2.760 -1.855 0.087 0.182 0.018 0.108 -0.1014 0.0101 -0.0075 0.0095
C8 -4.398 0.617 -0.796 -0.025 0.187 0.106 0.0007 -0.0627 -0.0287 0.0074
Cl9 -5.550 2.260 1.887 -0.221 -0.008 0.113 0.0096 0.0056 -0.0054 0.0014
H10 0.712 3.001 4.448 0.083 0.277 0.268 -0.0275 -0.0274 -0.0146 0.0069
H11 3.045 4.599 3.390 -0.294 0.051 -0.126 0.0002 -0.0329 -0.0115 0.0001
H12 3.566 1.835 4.643 -0.049 0.078 -0.676 0.0819 -0.0420 0.1145 0.0423
H13 4.803 -0.849 -4.095 -0.030 -0.217 0.023 -0.0011 -0.0028 0.0175 -0.0005
H14 4.005 -3.471 -2.705 0.064 -0.049 -0.194 0.0533 -0.1755 0.0316 -0.0029
H15 -1.292 -1.178 1.067 0.076 0.165 -0.117 0.0500 0.0210 0.0493 -0.0007
H16 -4.007 -3.352 1.168 0.169 -0.200 0.146 0.0254 0.0333 -0.0166 0.0024
H17 -6.244 -0.169 -1.818 -0.173 -0.095 0.115 0.0464 0.0230 0.0145 0.0043
H18 -2.915 1.547 -2.119 0.270 -0.091 -0.060 -0.0373 0.0013 0.0250 0.0058

Sum of the work: 0.1692 hartree. Energy above the relaxed shape: 0.1689 hartree